Relaxed molecules: calculated positions (bohr); atoms in no particular order

atom x y z
H1 -1.185 2.518 0.748
H2 6.298 -1.287 -8.534
C3 -4.638 0.045 3.437
C4 -7.225 2.950 5.780
H5 4.134 -6.009 -2.022
C6 5.262 -3.056 -8.743
C7 1.236 1.199 3.662
H8 2.734 0.403 -6.756
O9 4.912 -4.252 -6.376
H10 6.358 -4.364 -9.880
H11 -8.834 5.538 7.535
C12 3.594 -2.949 -4.602
H13 -6.209 -1.253 3.617
N14 -2.614 -0.871 2.163
C15 1.935 3.500 4.394
O16 -7.211 5.332 6.732
H17 -2.874 -2.456 1.153
C18 -4.873 2.357 4.490
C19 0.945 -0.580 -0.676
C20 2.007 -2.980 -0.338
C21 3.310 -4.157 -2.271
H22 1.924 -0.461 4.645
C23 1.234 0.592 -3.002
H24 1.241 5.171 3.437
H25 0.421 2.443 -3.309
C26 2.551 -0.565 -4.971
H27 1.818 -3.935 1.462
H28 3.208 3.775 5.963
O29 -9.041 1.579 6.036
C30 -0.474 0.702 1.439
H31 -3.402 3.762 4.457
H32 3.455 -2.688 -9.666

SMILES: C=C[C@H](N/C=C/C(=O)O)c1ccc(OC)cc1


atom x y z
H1 2.089 2.518 -0.615
C2 0.176 2.335 3.034
C3 0.095 -2.914 -4.232
H4 0.270 -1.606 4.729
S5 1.959 -2.957 -1.378
H6 -1.802 -3.618 -3.862
H7 1.025 -4.160 -5.573
C8 0.107 -0.878 0.538
C9 1.078 -0.435 3.251
H10 -1.757 2.551 3.704
H11 1.351 3.810 3.846
H12 -0.009 -1.020 -5.015
C13 0.240 2.016 0.140
H14 -4.074 2.807 -0.601
H15 -1.859 -1.505 0.551
H16 3.131 -0.554 3.321
S17 -2.018 3.609 -1.837

SMILES: CS[C@H]1CC[C@@H]1S